Tautomeric equilibria (calculated, isolated molecules, 298.15 K, ±2 kJ/mol):

tautomer A                  tautomer B                  ΔH (A to B) (kJ/mol)  ΔG (A to B) (kJ/mol)
OCCC(O)=CC(O)=CCCl          O=C(C=C(O)CCO)CCCl          -65                   -66
OCC=C(O)CC(O)=CCCl          O=C(C=C(O)CCO)CCCl          -85                   -82
OCC=C(O)C=C(O)CCCl          O=C(C=C(O)CCO)CCCl          -63                   -63
O=C(CCO)CC(O)=CCCl          O=C(C=C(O)CCO)CCCl          -47                   -46
O=C(C=C(O)CBr)CCl           O=C(C=C(O)CCl)CBr           3                     2
O=C(CCl)CC(=O)CBr           O=C(C=C(O)CCl)CBr           -8                    -5
OC(=CCl)CC(O)=CBr           O=C(C=C(O)CCl)CBr           -67                   -66
OC(=CCl)C=C(O)CBr           O=C(C=C(O)CCl)CBr           -47                   -48
O=C(C=C(O)C=[N+]([O-])O)CO  O=C(C=C(O)CO)C[N+](=O)[O-]  -19                   -21
O=CC(O)C=C(O)C[N+](=O)[O-]  O=C(C=C(O)CO)C[N+](=O)[O-]  -41                   -42
O=C(CO)CC(=O)C[N+](=O)[O-]  O=C(C=C(O)CO)C[N+](=O)[O-]  -4                    -3
O=[N+]([O-])C=C(O)C=C(O)CO  O=C(C=C(O)CO)C[N+](=O)[O-]  -16                   -18
O=C(CO)CC(=O)Cc1ccc(Cl)cc1  O=C(C=C(O)CO)Cc1ccc(Cl)cc1  0                     2
O=C(C=C(O)Cc1ccc(Cl)cc1)CO  O=C(C=C(O)CO)Cc1ccc(Cl)cc1  10                    9
O=C(CO)CC(O)=Cc1ccc(Cl)cc1  O=C(C=C(O)CO)Cc1ccc(Cl)cc1  -26                   -26
O=C(CC(O)=CO)Cc1ccc(Cl)cc1  O=C(C=C(O)CO)Cc1ccc(Cl)cc1  -31                   -30